Calculated reaction enthalpies from bond strengths (isolated molecules, 298.15 K, bond dissociation enthalpies in kcal/mol, ±0.6 kcal/mol)

CC(C)(C)c1cnc(F)cn1 + [H][H] (hydrogen) → C (methane) + CC(C)c1cnc(F)cn1: ΔH -11.1 kcal/mol
  broken: C-C in CC(C)(C)c1cnc(F)cn1 76.2, H-H in [H][H] (hydrogen) 104.1
  formed: C-H in C (methane) 104.7, C-H in CC(C)c1cnc(F)cn1 86.7

Oc1ccc(-c2ccccc2)cn1 + F (hydrogen fluoride) → Fc1ccc(-c2ccccc2)cn1 + O (water): ΔH 6.4 kcal/mol
  broken: C-O in Oc1ccc(-c2ccccc2)cn1 115.1, F-H in F (hydrogen fluoride) 136.3
  formed: C-F in Fc1ccc(-c2ccccc2)cn1 126.4, O-H in O (water) 118.6